Calculated enthalpies of isomers (gas phase, 298.15 K):

C12H14N4O6S2 (±0.04 eV)

| isomer | ΔH relative to the lowest isomer listed (eV) |
| --- | --- |
| CC(=O)[C@@H]1CC[C@H](S(=O)(=O)c2cocc2Oc2nnn[nH]2)[C@H](S)O1 | 0.032 |
| C[C@@H]1[C@@H](CO)[C@H](OC(=O)c2cnon2)[C@H]1S(=O)(=O)Nc1cnsc1 | 0.000 |

C8H7NO2 (±0.009 eV)

| isomer | ΔH relative to the lowest isomer listed (eV) |
| --- | --- |
| O=Cc1cccc(/C=N\O)c1 | 0.093 |
| O=Cc1cccc(/C=N/O)c1 | 0.000 |

C9H17FO (±0.02 eV)

| isomer | ΔH relative to the lowest isomer listed (eV) |
| --- | --- |
| CCO[C@@H]1CCCCC[C@H]1F | 0.683 |
| CC(=O)C[C@@H](F)CC(C)(C)C | 0.097 |
| CC(C)[C@@H]1C[C@H](F)CC[C@H]1O | 0.022 |
| CC(C)(C)[C@@H]1CCC[C@@H](F)O1 | 0.000 |

C9H16O (±0.009 eV)

| isomer | ΔH relative to the lowest isomer listed (eV) |
| --- | --- |
| CO[C@@H]1CC[C@@H]2CC[C@H]2C1 | 0.225 |
| CO[C@@H]1CC[C@H]2CC[C@@H]2C1 | 0.216 |
| CO[C@@H]1CC[C@H]2CC[C@H]2C1 | 0.003 |
| CO[C@@H]1CC[C@@H]2CC[C@@H]2C1 | 0.000 |

C11H19N (±0.02 eV)

| isomer | ΔH relative to the lowest isomer listed (eV) |
| --- | --- |
| CN(/C=C/C1CC1)CC1CCC1 | 1.097 |
| CC#CCN(C)/C=C/C(C)(C)C | 0.841 |
| C=C[C@@H](N/C=C/CC)C1CCC1 | 0.574 |
| C=C(C)/C=C/N(C)CC1CCC1 | 0.486 |
| C=C[C@@H](N/C=C/C(C)C)C(=C)C | 0.221 |
| CC(C)(C)/C=C/C=N/C1CCC1 | 0.000 |

C7H12OS (±0.008 eV)

| isomer | ΔH relative to the lowest isomer listed (eV) |
| --- | --- |
| O=C[C@@H]1CCCC[C@H]1S | 0.022 |
| O=C[C@@H]1CCCC[C@@H]1S | 0.000 |

C12H12ClNO3 (±0.012 eV)

| isomer | ΔH relative to the lowest isomer listed (eV) |
| --- | --- |
| COC[C@@H]1C(=O)NC(=O)[C@@H]1c1ccc(Cl)cc1 | 0.027 |
| COC[C@@H]1C(=O)NC(=O)[C@H]1c1ccc(Cl)cc1 | 0.000 |

C12H11NO3 (±0.011 eV)

| isomer | ΔH relative to the lowest isomer listed (eV) |
| --- | --- |
| C=C/C=C(\C(=O)C(=O)O)c1ccc(N)cc1 | 0.109 |
| C=C/C=C(/C(=O)C(=O)O)c1ccc(N)cc1 | 0.000 |